**Computed bonds broken and formed (gas phase, 298.15 K, bond dissociation enthalpies in kcal/mol, ±0.4 kcal/mol)**

CCCCCS + [H][H] -> C + CCCCS
Broken: C-C in CCCCCS 89.4, H-H in [H][H] 104.1
Formed: C-H in C 104.7, C-H in CCCCS 101.4
ΔH = 193.5 - 206.1 = -12.6 kcal/mol